Computed positions (Å), displacements from the relaxed shape (Å), forces (eV/Å, ±0.009) and work on the way back, half of force times distance (eV), distorted molecules. Atoms in the order of the SMILES, hydrogens last

## N#CC/C=C/C=C/[N+](=O)[O-]

atom x y z dx dy dz Fx Fy Fz work
N1 0.143 1.492 3.487 0.000 0.000 0.000 0.144 0.014 0.117 0.000
C2 -0.037 0.416 3.107 0.000 0.000 0.000 -0.343 0.976 -0.039 0.000
C3 -0.334 -0.865 2.542 -0.076 0.066 -0.043 2.967 -2.738 1.589 0.237
C4 -0.217 -0.995 1.085 0.000 0.000 0.000 -0.403 0.456 -0.793 0.000
C5 -0.002 0.047 0.275 0.000 0.000 0.000 0.071 -0.006 -0.239 0.000
C6 0.024 -0.098 -1.165 0.000 0.000 0.000 0.104 -0.012 0.014 0.000
C7 0.237 0.931 -1.986 0.000 0.000 0.000 0.002 -0.013 -0.028 0.000
N8 0.254 0.734 -3.424 0.000 0.000 0.000 -0.017 0.053 0.035 0.000
O9 0.068 -0.387 -3.873 0.000 0.000 0.000 0.000 -0.026 -0.017 0.000
O10 0.458 1.738 -4.096 0.000 0.000 0.000 0.004 -0.014 -0.009 0.000
H11 0.495 -1.596 3.010 0.000 0.000 0.000 -1.567 1.358 -0.861 0.000
H12 -1.225 -1.288 2.948 0.000 0.000 0.000 -0.920 -0.044 0.145 0.000
H13 -0.377 -1.979 0.661 0.000 0.000 0.000 0.006 -0.014 0.094 0.000
H14 0.159 1.035 0.691 0.000 0.000 0.000 -0.052 -0.003 -0.005 0.000
H15 -0.136 -1.076 -1.600 0.000 0.000 0.000 0.003 0.007 -0.006 0.000
H16 0.412 1.956 -1.706 0.000 0.000 0.000 0.001 0.005 0.001 0.000

Sum of the work: 0.237 eV. Energy above the relaxed shape: 0.258 eV

## C[S@](=O)[C@H](S)c1ccccc1

atom x y z dx dy dz Fx Fy Fz work
C1 -2.390 0.468 -0.090 0.000 0.000 0.000 -0.017 0.008 -0.022 0.000
S2 -1.846 -0.747 -1.291 0.000 0.000 0.000 -0.021 0.005 -0.008 0.000
O3 -2.890 -1.804 -1.316 0.000 0.000 0.000 0.014 0.006 -0.002 0.000
C4 -0.421 -1.466 -0.349 0.000 0.000 0.000 -0.031 -0.026 0.081 0.000
S5 -1.011 -2.388 1.083 0.000 0.000 0.000 -0.005 0.003 -0.006 0.000
C6 0.588 -0.399 -0.044 0.000 0.000 0.000 -0.304 -0.299 0.017 0.000
C7 1.422 0.036 -1.077 0.000 0.000 0.000 -1.774 -1.633 0.497 0.000
C8 2.265 1.034 -0.786 -0.064 -0.033 0.082 4.050 2.070 -5.112 0.373
C9 2.418 1.673 0.381 0.000 0.000 0.000 -0.508 0.447 2.372 0.000
C10 1.596 1.241 1.416 0.000 0.000 0.000 -0.036 0.144 0.422 0.000
C11 0.683 0.213 1.206 0.000 0.000 0.000 -0.019 -0.022 0.026 0.000
H12 -1.655 1.266 -0.018 0.000 0.000 0.000 -0.001 0.002 0.004 0.000
H13 -2.547 -0.021 0.868 0.000 0.000 0.000 0.000 -0.004 0.010 0.000
H14 -3.330 0.852 -0.482 0.000 0.000 0.000 0.016 -0.006 0.002 0.000
H15 -0.009 -2.165 -1.077 0.000 0.000 0.000 0.005 -0.004 -0.009 0.000
H16 -2.100 -2.835 0.428 0.000 0.000 0.000 -0.001 -0.006 0.004 0.000
H17 1.358 -0.439 -2.047 0.000 0.000 0.000 0.146 0.161 0.009 0.000
H18 2.969 1.392 -1.675 0.000 0.000 0.000 -1.498 -0.758 1.882 0.000
H19 3.127 2.471 0.549 0.000 0.000 0.000 0.004 -0.074 -0.201 0.000
H20 1.664 1.703 2.390 0.000 0.000 0.000 -0.036 -0.023 0.057 0.000
H21 0.046 -0.117 2.015 0.000 0.000 0.000 0.015 0.008 -0.023 0.000

Sum of the work: 0.373 eV. Energy above the relaxed shape: 0.388 eV

## O=C(/C=C(/O)c1ccncc1)COC(F)(F)F

atom x y z dx dy dz Fx Fy Fz work
O1 -1.128 -1.307 0.947 -0.146 -0.017 0.120 -2.958 2.451 0.263 -0.211
C2 -1.559 -0.109 1.009 -0.344 -0.006 0.061 20.235 -6.751 -4.093 3.585
C3 -0.185 0.885 0.951 0.035 -0.082 0.014 -9.251 3.152 2.370 0.275
C4 1.010 0.857 0.512 -0.045 0.048 -0.027 1.123 -5.304 -1.407 0.134
O5 1.756 1.863 0.673 -0.150 0.014 -0.036 6.155 3.548 -0.920 0.420
C6 1.680 -0.343 -0.090 0.031 0.045 0.003 -1.099 4.303 4.475 -0.086
C7 1.267 -0.754 -1.207 0.152 0.189 0.044 -3.558 -6.905 -8.646 1.113
C8 1.910 -2.091 -1.809 0.139 -0.073 0.026 -4.695 4.334 -2.893 0.522
N9 3.026 -2.576 -1.390 0.136 -0.014 -0.042 -2.490 -2.334 -4.627 0.056
C10 3.283 -1.943 -0.363 -0.108 0.081 -0.126 8.011 -0.555 10.281 1.103
C11 2.741 -0.964 0.444 -0.080 -0.025 0.023 2.977 0.599 0.988 0.115
C12 -2.724 0.285 1.254 -0.065 -0.023 0.040 -9.735 3.414 -1.202 -0.253
O13 -2.971 1.565 0.795 -0.012 -0.085 -0.014 0.366 5.648 2.858 0.262
C14 -3.378 1.877 -0.366 -0.038 0.102 0.104 -0.236 -3.102 -3.867 0.355
F15 -3.281 3.193 -0.878 0.141 0.134 -0.121 -1.391 -3.363 2.637 0.483
F16 -4.703 1.123 -0.456 -0.174 -0.091 0.249 2.221 2.986 -0.799 0.429
F17 -2.583 1.172 -1.250 -0.106 -0.030 0.071 -1.066 0.586 -0.281 -0.038
H18 -0.522 1.983 1.258 -0.002 0.038 -0.029 0.905 -2.198 -0.392 0.037
H19 2.680 1.658 0.231 -0.051 0.006 -0.025 -2.717 0.860 1.365 -0.055
H20 0.255 -0.516 -1.697 0.046 0.031 -0.012 1.883 0.057 0.802 -0.039
H21 1.387 -2.411 -2.777 0.007 0.053 -0.037 1.000 0.067 1.529 0.023
H22 4.207 -2.493 0.234 -0.085 -0.012 0.083 -1.672 1.679 -1.368 -0.004
H23 3.326 -0.467 1.287 0.057 0.085 -0.039 -0.864 -1.436 -0.965 0.067
H24 -3.407 -0.271 0.688 -0.087 0.137 -0.045 -1.487 -1.865 0.558 0.076
H25 -2.653 0.298 2.269 0.181 0.012 -0.018 -1.657 0.127 3.334 0.179

Sum of the work: 8.546 eV. Energy above the relaxed shape: 8.568 eV

## C=CO[C@H](/C=C\CF)c1ccccc1

atom x y z dx dy dz Fx Fy Fz work
C1 -1.347 -2.417 1.255 -0.005 -0.131 -0.053 -1.534 2.012 -2.169 0.070
C2 -2.115 -1.774 0.304 0.008 0.027 -0.039 -1.265 -4.573 1.257 0.091
O3 -1.939 -0.698 -0.472 0.025 -0.043 -0.103 -0.847 -0.615 1.398 0.069
C4 -0.961 0.111 0.014 -0.075 -0.079 -0.006 4.443 1.915 0.088 0.243
C5 -1.102 1.400 -0.653 0.045 -0.119 -0.035 -1.189 5.059 -0.188 0.324
C6 -1.208 2.661 0.013 -0.004 -0.027 -0.011 1.644 -2.375 -2.033 -0.040
C7 -0.950 2.877 1.511 0.132 0.033 0.005 -7.924 0.963 -1.525 0.511
F8 0.236 2.948 1.949 -0.027 0.067 0.062 4.586 0.071 1.124 0.025
C9 0.464 -0.388 -0.434 0.002 -0.053 0.002 -1.733 2.887 3.655 0.075
C10 1.668 0.028 0.232 0.053 -0.088 0.029 -8.350 3.879 4.179 0.331
C11 2.817 -0.212 -0.138 -0.047 0.103 0.087 6.182 -4.296 -4.809 0.576
C12 2.967 -1.112 -1.195 -0.001 0.089 0.099 0.594 -3.135 -3.386 0.307
C13 1.842 -1.699 -1.794 0.025 -0.051 0.139 -1.278 0.820 -2.433 0.206
C14 0.456 -1.154 -1.464 -0.110 0.061 0.043 6.290 -3.985 -2.700 0.526
H15 -1.525 -3.383 1.712 0.109 -0.175 -0.070 -0.395 0.473 -0.243 0.054
H16 -0.536 -1.822 1.487 -0.115 -0.002 -0.136 2.158 0.307 1.097 0.199
H17 -3.020 -2.329 0.044 0.001 -0.018 0.020 0.078 0.500 -0.423 0.009
H18 -0.774 0.308 1.095 0.106 0.032 -0.015 -1.402 -0.697 -0.275 0.083
H19 -1.200 1.457 -1.803 0.039 -0.036 -0.106 0.085 -0.475 2.035 0.098
H20 -1.314 3.531 -0.664 0.015 -0.062 -0.108 0.117 -0.498 0.669 0.020
H21 -1.552 2.061 1.970 -0.009 0.045 -0.072 0.728 0.239 0.315 0.009
H22 -1.572 3.844 1.806 -0.040 0.069 -0.035 1.388 -1.633 -0.505 0.075
H23 1.689 0.728 1.088 0.156 -0.087 0.062 -1.241 -0.410 -0.198 0.085
H24 3.718 -0.083 0.290 -0.037 -0.120 0.014 2.452 1.663 2.065 0.131
H25 3.998 -1.473 -1.611 0.059 0.067 0.014 -1.904 0.882 1.103 0.019
H26 1.885 -2.371 -2.792 -0.008 -0.033 -0.030 0.260 1.423 2.691 0.065
H27 -0.306 -1.593 -1.995 0.025 -0.023 0.000 -1.943 -0.398 -0.792 0.020

Sum of the work: 4.181 eV. Energy above the relaxed shape: 4.144 eV

## CC(=O)COC(=O)/C=C/OC(F)(F)F

atom x y z dx dy dz Fx Fy Fz work
C1 -3.629 1.254 1.387 0.042 -0.069 0.002 -1.557 0.961 -1.106 0.067
C2 -2.295 1.305 0.715 0.005 -0.110 -0.061 5.251 7.281 7.437 0.614
O3 -1.217 1.990 1.257 0.127 0.122 -0.096 -5.907 -3.765 -2.242 0.497
C4 -2.215 0.837 -0.550 -0.023 -0.051 0.097 6.964 8.829 -6.523 0.622
O5 -0.746 0.928 -1.120 0.105 0.077 -0.026 -2.878 -4.426 2.965 0.360
C6 -0.047 -0.236 -0.453 0.063 -0.122 0.059 -2.657 4.509 -1.442 0.401
O7 -0.420 -0.989 0.362 0.146 -0.049 0.124 -2.206 -1.315 1.049 0.064
C8 1.224 -0.047 -0.864 -0.069 -0.029 0.077 8.608 -0.327 -2.543 0.390
C9 2.153 -1.001 -0.443 -0.011 -0.117 -0.006 -0.011 4.103 -1.262 0.236
O10 3.561 -0.688 -0.873 0.078 0.131 -0.064 -2.441 -2.487 2.467 0.337
C11 4.405 -1.627 -0.313 0.112 0.131 -0.049 -12.506 -3.506 4.668 1.044
F12 5.431 -1.615 -0.787 -0.074 -0.056 -0.054 12.328 1.608 -4.163 0.389
F13 4.364 -1.646 1.104 0.042 0.034 0.041 0.317 0.432 -2.713 0.042
F14 3.953 -3.017 -0.668 0.051 -0.025 -0.090 -0.347 2.338 1.045 0.085
H15 -3.735 1.936 2.221 -0.037 0.057 -0.096 0.760 -0.863 0.945 0.084
H16 -4.483 1.760 0.805 -0.055 0.055 0.106 1.407 -0.971 -0.322 0.082
H17 -3.925 0.200 1.454 -0.022 -0.075 -0.123 -0.087 0.373 0.771 0.060
H18 -2.625 1.595 -1.314 0.092 0.031 0.005 -0.071 -1.039 1.427 0.016
H19 -2.713 0.072 -0.569 -0.064 0.172 0.134 -4.451 -9.154 -1.510 0.746
H20 1.658 0.831 -1.546 0.075 0.078 0.090 -1.582 -2.140 1.579 0.072
H21 1.843 -1.658 0.373 -0.041 -0.003 0.106 1.068 -0.442 -0.525 0.049

Sum of the work: 6.258 eV. Energy above the relaxed shape: 6.283 eV